Bond lengths and angles of CC(=O)c1ccc2c(Br)c[nH]c2c1 (computed, gas phase, atoms numbered as in the SMILES, hydrogens last):

bond,length (Å)
C1-C2,1.508
C2=O3,1.216
C2-C4,1.493
C4:C5,1.412
C5:C6,1.381
C6:C7,1.399
C7:C8,1.426
C8-Br9,1.865
C8:C10,1.366
C10:N11,1.374
N11:C12,1.374
C12:C13,1.388
C13:C4,1.389
C12:C7,1.414
C1-H14,1.085
C1-H15,1.090
C1-H16,1.090
C5-H17,1.080
C6-H18,1.081
C10-H19,1.075
N11-H20,1.002
C13-H21,1.081

angle,value (degrees)
C1-C2-O3,120.7
C1-C2-C4,118.6
O3-C2-C4,120.7
C2-C4-C5,121.8
C2-C4-C13,117.5
C5-C4-C13,120.7
C4-C5-C6,121.5
C5-C6-C7,118.5
C6-C7-C8,134.3
C6-C7-C12,119.6
C8-C7-C12,106.1
C7-C8-Br9,125.9
C7-C8-C10,108.1
Br9-C8-C10,126.0